# Isomers of C11H20N4O2S (calculated, gas phase, 298.15 K, from a machine-learned potential, ±0.8 kcal/mol)

| isomer | enthalpy above the lowest of these (kcal/mol) |
| --- | --- |
| CC(=O)N[C@H]1CCC[C@@H]1NC(=O)N[C@H]1CSCN1 | 0.0 |
| Cc1c(S(=O)(=O)[C@H](C)N(C)C)cnnc1N(C)C | 84.1 |